Conformers (computed, gas phase, atoms numbered as in the SMILES, hydrogens last, ±0.004 eV):

c1nc2c(s1)CNCS2:

conformer  shape                    ΔE (eV)
1          differs in other angles  0.000
2          differs in other angles  0.170

c1nc2c(s1)CS[C@@H]1NCC[C@H]21:

conformer  shape                    ΔE (eV)
1          differs in other angles  0.000
2          differs in other angles  0.040

c1nc2c(s1)N(C[C@@H]1CC[C@@H]3CCC[C@H]31)CNC2:

conformer  shape                                 ΔE (eV)
1          C4-N6-C7-C8 -165°; N6-C7-C8-C9 171°   0.000
2          C4-N6-C7-C8 -132°; N6-C7-C8-C9 -179°  0.021
3          C4-N6-C7-C8 162°; N6-C7-C8-C9 -58°    0.021
4          C4-N6-C7-C8 -67°; N6-C7-C8-C9 -78°    0.022
5          C4-N6-C7-C8 -85°; N6-C7-C8-C9 -62°    0.025